Vibrations of CC(C)(C)[C@@]12CNCN[C@H]1CCN[C@@H]2Sc1cc[nH]n1, C14H25N5S, computed (gas phase, harmonic):

Harmonic vibrations (cm^-1): 27, 40, 51, 64, 109, 147, 188, 199, 211, 242, 256, 257, 264, 276, 283, 318, 326, 352, 365, 386, 393, 409, 421, 433, 446, 464, 468, 498, 507, 548, 574, 604, 636, 647, 665, 689, 762, 780, 812, 830, 849, 866, 872, 894, 923, 937, 942, 947, 949, 957, 964, 965, 994, 1021, 1039, 1045, 1058, 1064, 1097, 1099, 1101, 1131, 1142, 1164, 1165, 1188, 1198, 1200, 1230, 1239, 1248, 1250, 1253, 1272, 1284, 1311, 1316, 1335, 1340, 1357, 1373, 1391, 1395, 1402, 1406, 1420, 1424, 1430, 1434, 1470, 1486, 1491, 1496, 1497, 1500, 1501, 1508, 1510, 1517, 1525, 1530, 1535, 1543, 1551, 2924, 2952, 2994, 3020, 3027, 3032, 3042, 3054, 3072, 3078, 3084, 3092, 3099, 3101, 3109, 3111, 3128, 3148, 3157, 3264, 3282, 3516, 3522, 3575, 3694
Zero-point energy: 10.822 eV
Entropy at 298.15 K (vibrations below 60 cm^-1 counted as 60): 572.8 J/(mol K)
Rotational constants (GHz): 0.589, 0.210, 0.204